Bond strengths, calculated (gas phase, 298.15 K, ±2 kJ/mol)

**C=CC(NC(C)=O)OC=N**

bond	radicals formed	bond dissociation enthalpy (kJ/mol)
C-C	vinyl radical ([CH]=C) + CC(=O)N[CH]OC=N	407.9
C-N	C=C[CH]OC=N + CC([NH])=O	340.7
C-N	C=CC([NH])OC=N + acetyl radical (C[C]=O)	402.6
C-C	C=CC(N[C]=O)OC=N + methyl radical ([CH3])	367.0
C-O	C=C[CH]NC(C)=O + N=C[O]	264.8
C-O	C=CC([O])NC(C)=O + [CH]=N	408.3
C-H	[CH]=CC(NC(C)=O)OC=N + hydrogen atom ([H])	464.9
C-H	C=[C]C(NC(C)=O)OC=N + hydrogen atom ([H])	459.4
C-H	C=C[C](NC(C)=O)OC=N + hydrogen atom ([H])	361.7
N-H	C=CC([N]C(C)=O)OC=N + hydrogen atom ([H])	455.4
C-H	[CH2]C(=O)NC(C=C)OC=N + hydrogen atom ([H])	411.3
C-H	C=CC(NC(C)=O)O[C]=N + hydrogen atom ([H])	420.0
N-H	C=CC(NC(C)=O)OC=[N] + hydrogen atom ([H])	413.7

**CC(=O)OCNC(=O)NCc1ccccc1**

bond	radicals formed	bond dissociation enthalpy (kJ/mol)
C-C	methyl radical ([CH3]) + O=[C]OCNC(=O)NCc1ccccc1	398.7
C-O	acetyl radical (C[C]=O) + [O]CNC(=O)NCc1ccccc1	425.8
C-O	CC([O])=O + [CH2]NC(=O)NCc1ccccc1	370.4
C-N	[CH2]OC(C)=O + [NH]C(=O)NCc1ccccc1	400.5
C-N	CC(=O)OC[NH] + O=[C]NCc1ccccc1	410.3
C-N	CC(=O)OCN[C]=O + [NH]Cc1ccccc1	405.7
C-N	CC(=O)OCNC([NH])=O + benzyl radical ([CH2]c1ccccc1)	337.9
C-C	[CH2]NC(=O)NCOC(C)=O + phenyl radical ([c]1ccccc1)	408.0
C-H	[CH2]C(=O)OCNC(=O)NCc1ccccc1 + hydrogen atom ([H])	414.4
C-H	CC(=O)O[CH]NC(=O)NCc1ccccc1 + hydrogen atom ([H])	416.3
N-H	CC(=O)OC[N]C(=O)NCc1ccccc1 + hydrogen atom ([H])	445.5
N-H	CC(=O)OCNC(=O)[N]Cc1ccccc1 + hydrogen atom ([H])	436.4
C-H	CC(=O)OCNC(=O)N[CH]c1ccccc1 + hydrogen atom ([H])	346.6
C-H	CC(=O)OCNC(=O)NCc1[c]cccc1 + hydrogen atom ([H])	472.1
C-H	CC(=O)OCNC(=O)NCc1c[c]ccc1 + hydrogen atom ([H])	470.9
C-H	CC(=O)OCNC(=O)NCc1cc[c]cc1 + hydrogen atom ([H])	471.7